# Calculated conformers (isolated molecules, atoms numbered as in the SMILES, hydrogens last, machine-learned potential, ±0.1 kcal/mol)

## NC/C=C/C(=O)CC(F)(F)F

conformer: shape | energy above the lowest (kcal/mol)
1: H12-N1-C2-C3 -69°; N1-C2-C3-C4 -4°; C3-C4-C5-O6 1°; C4-C5-C7-C8 74°; C5-C7-C8-F9 -64° | 0.00
2: H12-N1-C2-C3 -59°; N1-C2-C3-C4 0°; C3-C4-C5-O6 3°; C4-C5-C7-C8 71°; C5-C7-C8-F9 -66° | 0.26
3: H12-N1-C2-C3 60°; N1-C2-C3-C4 -1°; C3-C4-C5-O6 -179°; C4-C5-C7-C8 88°; C5-C7-C8-F9 57° | 0.32
4: H12-N1-C2-C3 -60°; N1-C2-C3-C4 0°; C3-C4-C5-O6 180°; C4-C5-C7-C8 180°; C5-C7-C8-F9 -61° | 0.67
5: H12-N1-C2-C3 172°; N1-C2-C3-C4 126°; C3-C4-C5-O6 180°; C4-C5-C7-C8 179°; C5-C7-C8-F9 -61° | 0.77

## NC/C=C\C(=O)CC(F)(F)F

1: H12-N1-C2-C3 170°; N1-C2-C3-C4 161°; C3-C4-C5-O6 14°; C4-C5-C7-C8 67°; C5-C7-C8-F9 172° | 0.00
2: H12-N1-C2-C3 74°; N1-C2-C3-C4 -170°; C3-C4-C5-O6 -8°; C4-C5-C7-C8 74°; C5-C7-C8-F9 175° | 0.20
3: H12-N1-C2-C3 64°; N1-C2-C3-C4 -81°; C3-C4-C5-O6 19°; C4-C5-C7-C8 69°; C5-C7-C8-F9 -67° | 0.22
4: H12-N1-C2-C3 53°; N1-C2-C3-C4 79°; C3-C4-C5-O6 -16°; C4-C5-C7-C8 79°; C5-C7-C8-F9 175° | 0.30
5: H12-N1-C2-C3 169°; N1-C2-C3-C4 87°; C3-C4-C5-O6 -21°; C4-C5-C7-C8 82°; C5-C7-C8-F9 57° | 0.64

## NC/C=C/C(=O)CCN

1: H10-N1-C2-C3 174°; N1-C2-C3-C4 -6°; C3-C4-C5-O6 -6°; C4-C5-C7-C8 176°; C5-C7-C8-N9 -66° | 0.00
2: H10-N1-C2-C3 68°; N1-C2-C3-C4 -126°; C3-C4-C5-O6 -179°; C4-C5-C7-C8 -178°; C5-C7-C8-N9 67° | 0.08

## NC/C=C\C(=O)CCN

1: H10-N1-C2-C3 172°; N1-C2-C3-C4 167°; C3-C4-C5-O6 10°; C4-C5-C7-C8 178°; C5-C7-C8-N9 -67° | 0.00
2: H10-N1-C2-C3 171°; N1-C2-C3-C4 88°; C3-C4-C5-O6 -23°; C4-C5-C7-C8 -177°; C5-C7-C8-N9 66° | 0.17
3: H10-N1-C2-C3 170°; N1-C2-C3-C4 166°; C3-C4-C5-O6 11°; C4-C5-C7-C8 -178°; C5-C7-C8-N9 66° | 0.78
4: H10-N1-C2-C3 63°; N1-C2-C3-C4 -80°; C3-C4-C5-O6 20°; C4-C5-C7-C8 178°; C5-C7-C8-N9 176° | 1.52
5: H10-N1-C2-C3 -172°; N1-C2-C3-C4 -168°; C3-C4-C5-O6 -8°; C4-C5-C7-C8 178°; C5-C7-C8-N9 176° | 1.68

## NC/C=C/C(=O)CF

1: H9-N1-C2-C3 70°; N1-C2-C3-C4 4°; C3-C4-C5-O6 2°; C4-C5-C7-F8 -5° | 0.00
2: H9-N1-C2-C3 62°; N1-C2-C3-C4 117°; C3-C4-C5-O6 1°; C4-C5-C7-F8 0° | 0.41
3: H9-N1-C2-C3 173°; N1-C2-C3-C4 126°; C3-C4-C5-O6 -3°; C4-C5-C7-F8 0° | 0.65
4: H9-N1-C2-C3 59°; N1-C2-C3-C4 1°; C3-C4-C5-O6 -167°; C4-C5-C7-F8 37° | 1.09
5: H9-N1-C2-C3 -170°; N1-C2-C3-C4 6°; C3-C4-C5-O6 4°; C4-C5-C7-F8 -179° | 1.31

## NC/C=C\C(=O)CN

1: H9-N1-C2-C3 64°; N1-C2-C3-C4 -78°; C3-C4-C5-O6 17°; C4-C5-C7-N8 178°; C5-C7-N8-H17 55° | 0.00
2: H9-N1-C2-C3 -72°; N1-C2-C3-C4 165°; C3-C4-C5-O6 10°; C4-C5-C7-N8 -179°; C5-C7-N8-H17 57° | 0.05
3: H9-N1-C2-C3 170°; N1-C2-C3-C4 160°; C3-C4-C5-O6 12°; C4-C5-C7-N8 178°; C5-C7-N8-H17 56° | 0.08
4: H9-N1-C2-C3 -74°; N1-C2-C3-C4 86°; C3-C4-C5-O6 -21°; C4-C5-C7-N8 -179°; C5-C7-N8-H17 -56° | 0.22
5: H9-N1-C2-C3 59°; N1-C2-C3-C4 -142°; C3-C4-C5-O6 -16°; C4-C5-C7-N8 -180°; C5-C7-N8-H17 58° | 0.76